## Computed acidities of c1nc2c([nH]1)CC2 (isolated molecules, 298.15 K, ±0.4 kcal/mol)

ion formed: atom, deprotonation enthalpy (kcal/mol)
c1nc2c([n-]1)CC2: N, 348.6